# Calculated enthalpies of isomers (isolated molecules, 298.15 K)

## C2H6FOPS (±0.007 eV)

isomer,ΔH relative to the lowest isomer listed (eV)
C[S@@](=O)[P@H]CF,0.000
C[S@@](=O)[P@@H]CF,0.075

## C6H7F3O2 (±0.009 eV)

isomer,ΔH relative to the lowest isomer listed (eV)
C=C/C=C/OCOC(F)(F)F,0.011
C=C/C=C\OCOC(F)(F)F,0.000

## C9H14F3NO (±0.03 eV)

isomer,ΔH relative to the lowest isomer listed (eV)
FC(F)(F)O[C@@H]1CCC[C@H]2NCC[C@H]21,0.735
CO[C@@]12C[C@H](F)NC[C@@H](C(F)F)[C@@H]1C2,2.599
CC(=O)NC1(C(F)(F)F)CCCCC1,0.000
FC(F)(F)O[C@@H]1CC[C@H]2CCN[C@H]2C1,0.817

## C4H6FNO2 (±0.008 eV)

isomer,ΔH relative to the lowest isomer listed (eV)
O=C(O)/C=N\CCF,0.216
O=C(O)/C=N/CCF,0.000

## C16H15N (±0.012 eV)

isomer,ΔH relative to the lowest isomer listed (eV)
C=C(/C=C\c1ccc(N)cc1)c1ccccc1,0.132
C=C(/C=C/c1ccc(N)cc1)c1ccccc1,0.000

## C14H18O2 (±0.011 eV)

isomer,ΔH relative to the lowest isomer listed (eV)
CC(=O)O[C@@H]1CCC[C@H]1Cc1ccccc1,0.000
CC(=O)O[C@@H]1CCC[C@@H]1Cc1ccccc1,0.006

## C7H16OSi (±0.008 eV)

isomer,ΔH relative to the lowest isomer listed (eV)
CC/C(O)=C\[Si](C)(C)C,0.000
CC/C(O)=C/[Si](C)(C)C,0.017

## C4H8F3N3O (±0.02 eV)

isomer,ΔH relative to the lowest isomer listed (eV)
NCNC(=O)NCC(F)(F)F,0.000
NC(N)C(=O)NCC(F)(F)F,0.150
NCNC(=O)[C@@H](N)C(F)(F)F,0.328